Deprotonation enthalpies, computed (isolated molecules, 298.15 K, from a machine-learned potential, ±0.02 eV):

**N#CC1CC(Br)CN1**

{"ion_formed": "N#CC1CC(Br)C[N-]1", "atom": "N", "deprotonation_enthalpy_ev": 15.744}
{"ion_formed": "N#C[C-]1CC(Br)CN1", "atom": "C", "deprotonation_enthalpy_ev": 15.838}

**N#CC1CC(COB(O)OCCO)CC1OC(=O)c1ccccn1**

{"ion_formed": "N#CC1CC(COB([O-])OCCO)CC1OC(=O)c1ccccn1", "atom": "O", "deprotonation_enthalpy_ev": 14.645}
{"ion_formed": "N#CC1CC(COB(O)OCC[O-])CC1OC(=O)c1ccccn1", "atom": "O", "deprotonation_enthalpy_ev": 15.602}

**N#CC1CCC(C#N)OC1**

{"ion_formed": "N#C[C-]1CCC(C#N)OC1", "atom": "C", "deprotonation_enthalpy_ev": 15.561}
{"ion_formed": "N#C[C-]1CCC(C#N)CO1", "atom": "C", "deprotonation_enthalpy_ev": 15.787}